**Molecules in contact (calculated, isolated molecules, best geometry found, against the relaxed molecules far apart, ±0.1 kcal/mol)**

pair                       binding energy (kcal/mol)
N[C@@H](O)CC=O with C1CO1  3.3